**Tautomeric equilibria, computed (isolated molecules, 298.15 K, ±3 kJ/mol)**

tautomer A	tautomer B	ΔH (A to B) (kJ/mol)	ΔG (A to B) (kJ/mol)
Cc1ccc(CNC(=O)C(N)S(C)=O)cc1	Cc1ccc(CN=C(O)C(N)S(C)=O)cc1	76	75
Cc1ccc(CNC(=O)C(N)S(C)=O)cc1	Cc1ccc(CNC(O)=C(N)S(C)=O)cc1	107	106
Cc1ccc(CNC(=O)C(N)S(C)=O)cc1	Cc1ccc(CNC(O)C(=N)S(C)=O)cc1	114	112